**Vibrations (computed, gas phase, harmonic)**

CC(C)(CS(C)(=O)=O)C(N)=O, C6H13NO3S:

Frequencies (harmonic, cm-1): 57, 72, 113, 148, 212, 234, 242, 248, 265, 302, 308, 316, 356, 368, 398, 436, 478, 512, 526, 556, 585, 714, 734, 769, 784, 868, 930, 960, 985, 989, 996, 1038, 1114, 1132, 1180, 1188, 1255, 1288, 1309, 1353, 1362, 1394, 1400, 1427, 1446, 1459, 1474, 1496, 1503, 1516, 1534, 1634, 1746, 3036, 3039, 3059, 3073, 3108, 3116, 3132, 3136, 3139, 3168, 3179, 3596, 3726
Zero-point energy: 124.7 kcal/mol
Entropy at 298.15 K (vibrations below 60 cm^-1 counted as 60): 454.8 J/(mol K)
Rotational constants (GHz): 1.497, 0.775, 0.706

CC(C)(CS(C)(=O)=O)[N+](=O)[O-], C5H11NO4S:

Frequencies (harmonic, cm-1): 53, 61, 112, 152, 209, 212, 239, 248, 264, 275, 314, 327, 359, 373, 403, 480, 521, 561, 592, 723, 751, 758, 842, 873, 917, 965, 982, 986, 1002, 1042, 1135, 1182, 1197, 1264, 1306, 1325, 1353, 1375, 1388, 1410, 1430, 1449, 1460, 1470, 1488, 1498, 1505, 1526, 1613, 3049, 3062, 3064, 3083, 3137, 3139, 3144, 3146, 3168, 3174, 3187
Zero-point energy: 109.1 kcal/mol
Entropy at 298.15 K (vibrations below 60 cm^-1 counted as 60): 450.2 J/(mol K)
Rotational constants (GHz): 1.602, 0.770, 0.701

CC(C)(CS)C(=O)O, C5H10O2S:

Frequencies (harmonic, cm-1): 41, 116, 185, 207, 247, 264, 269, 293, 332, 354, 400, 527, 561, 616, 718, 754, 786, 798, 901, 957, 969, 1017, 1042, 1150, 1163, 1204, 1284, 1299, 1311, 1384, 1401, 1425, 1459, 1494, 1496, 1510, 1524, 1799, 2716, 3037, 3045, 3068, 3117, 3123, 3126, 3131, 3146, 3767
Zero-point energy: 92.3 kcal/mol
Entropy at 298.15 K (vibrations below 60 cm^-1 counted as 60): 396.2 J/(mol K)
Rotational constants (GHz): 2.238, 1.337, 1.128

CC(C)(CS)C(F)(F)F, C5H9F3S:

Frequencies (harmonic, cm-1): 79, 91, 162, 209, 236, 254, 257, 286, 320, 332, 342, 435, 440, 574, 585, 629, 730, 767, 798, 881, 968, 976, 1002, 1042, 1146, 1156, 1197, 1213, 1274, 1298, 1322, 1360, 1407, 1427, 1473, 1496, 1503, 1520, 1525, 2712, 3050, 3052, 3076, 3130, 3133, 3134, 3136, 3141
Zero-point energy: 86.2 kcal/mol
Entropy at 298.15 K (vibrations below 60 cm^-1 counted as 60): 410.3 J/(mol K)
Rotational constants (GHz): 2.329, 0.853, 0.831

CC(C)(CS)C(N)=O, C5H11NOS:

Frequencies (harmonic, cm-1): 44, 97, 180, 238, 242, 269, 289, 304, 325, 329, 370, 417, 480, 552, 591, 699, 747, 780, 793, 897, 949, 966, 1013, 1038, 1100, 1168, 1193, 1252, 1292, 1310, 1388, 1396, 1421, 1456, 1496, 1500, 1516, 1527, 1628, 1748, 2703, 3032, 3035, 3068, 3105, 3110, 3118, 3132, 3140, 3608, 3749
Zero-point energy: 99.8 kcal/mol
Entropy at 298.15 K (vibrations below 60 cm^-1 counted as 60): 401.9 J/(mol K)
Rotational constants (GHz): 2.043, 1.387, 1.201

CC(C)(CS)c1ccccc1, C10H14S:

Frequencies (harmonic, cm-1): 45, 68, 150, 197, 226, 240, 248, 299, 323, 330, 347, 412, 432, 446, 520, 565, 628, 702, 713, 751, 778, 798, 860, 879, 928, 945, 963, 990, 1006, 1012, 1019, 1034, 1051, 1104, 1128, 1165, 1175, 1210, 1212, 1240, 1300, 1326, 1330, 1360, 1402, 1419, 1469, 1479, 1494, 1497, 1509, 1522, 1535, 1629, 1652, 2697, 3031, 3036, 3053, 3105, 3107, 3111, 3119, 3128, 3174, 3183, 3193, 3206, 3214
Zero-point energy: 133.6 kcal/mol
Entropy at 298.15 K (vibrations below 60 cm^-1 counted as 60): 431.6 J/(mol K)
Rotational constants (GHz): 1.372, 0.710, 0.635